**Electron affinities of radicals, calculated (gas phase, 298.15 K, ±0.02 eV)**

radical: anion | electron affinity (eV)
- [C]#Cc1ccc2cc(C#C)oc2c1: [C-]#Cc1ccc2cc(C#C)oc2c1 | 3.291
- [C]#Cc1cc2ccc(C#C)cc2o1: [C-]#Cc1cc2ccc(C#C)cc2o1 | 3.488